## Geometry of CSC[C@@H](O)c1ccccc1, C9H12OS, calculated (isolated molecules, Å, at the energy minimum)

Rotational constants (GHz): 2.426, 0.464, 0.427

23
C9H12OS
C -0.9360 -3.1338 1.3872
H 0.5769 4.0402 -2.6387
C -1.1921 -2.7634 0.0718
C 0.2655 3.0864 -2.2204
C 0.7217 0.4995 -0.1984
C 0.1775 -0.7918 0.3514
H -1.8157 -3.3854 -0.5549
H -0.8248 -1.3188 -1.4716
H 0.8482 0.3863 -1.2815
C -0.2715 1.6329 0.0682
O 1.9643 0.7772 0.4101
H 0.9320 2.3089 -2.5852
H -1.2230 1.4369 -0.4274
H 1.0791 -0.5506 2.2757
H -1.3612 -4.0432 1.7872
S 0.3493 3.2541 -0.4282
C -0.6348 -1.5980 -0.4425
H 0.0872 -2.6227 3.2028
H -0.4493 1.7004 1.1420
C -0.1215 -2.3342 2.1821
H -0.7561 2.8790 -2.5323
H 2.1519 1.7076 0.2340
C 0.4324 -1.1673 1.6687